## Computed enthalpies of isomers (gas phase, 298.15 K)

### C11H15ClN2 (±0.6 kcal/mol)

isomer	relative enthalpy (kcal/mol)
Clc1ccc(CC[C@H]2CCNC2)nc1	0.0
C/N=C(\Cc1ccc(Cl)cc1)N(C)C	7.4
C[C@H](CC[C@H]1C[C@@H]1Cl)c1cnccn1	16.9
C=CC[C@](C)(Cl)Cc1cc(C)cnn1	19.9
ClN1CCN(Cc2ccccc2)CC1	23.8

### C9H11NO (±0.2 kcal/mol)

isomer	relative enthalpy (kcal/mol)
Cc1ccc(/C=N/CO)cc1	0.0
Cc1ccc(/C=N\CO)cc1	4.5